# Calculated tautomers (isolated molecules, 298.15 K, machine-learned potential, ±2 kJ/mol)

tautomer A: tautomer B | ΔH (A to B) (kJ/mol) | ΔG (A to B) (kJ/mol)
COc1cccc(CCC(C)=O)c1: COc1cccc(CC=C(C)O)c1 | 44 | 45
COc1cccc(CCC(C)=O)c1: C=C(O)CCc1cccc(OC)c1 | 53 | 53
CP(C)c1cccc(CC(N)=O)c1: CP(C)c1cccc(C=C(N)O)c1 | 84 | 86
CP(C)c1cccc(CC(N)=O)c1: CP(C)c1cccc(CC(=N)O)c1 | 46 | 48
CS(=O)(=O)Oc1cccc(C[N+](=O)[O-])c1: CS(=O)(=O)Oc1cccc(C=[N+]([O-])O)c1 | 32 | 32
CS(=O)c1cccc(CC(N)=O)c1: CS(=O)c1cccc(C=C(N)O)c1 | 81 | 83
CS(=O)c1cccc(CC(N)=O)c1: CS(=O)c1cccc(CC(=N)O)c1 | 46 | 48
CS(=O)c1cccc(CC=O)c1: CS(=O)c1cccc(C=CO)c1 | 23 | 26
CSCc1cccc(C(C)=O)c1: C=C(O)c1cccc(CSC)c1 | 52 | 53
CSCc1cccc(O)c1: CSCC1=CC=CC(=O)C1 | 69 | 66
CSc1cccc(CCC(=O)O)c1: CSc1cccc(CC=C(O)O)c1 | 106 | 105
N#CCc1cccc(CCC(=O)O)c1: N#CCc1cccc(CC=C(O)O)c1 | 107 | 103
NC(=O)Cc1cccc(F)c1: N=C(O)Cc1cccc(F)c1 | 46 | 48
NC(=O)Cc1cccc(F)c1: NC(O)=Cc1cccc(F)c1 | 82 | 84
NC(=O)c1cccc(CC(F)(F)F)c1: N=C(O)c1cccc(CC(F)(F)F)c1 | 48 | 49
NC(=O)c1cccc(COC(F)(F)F)c1: N=C(O)c1cccc(COC(F)(F)F)c1 | 49 | 50